Geometry (calculated, isolated molecules, Å, at the energy minimum)

26
C12H12OS
C 0.6600 0.6028 -1.2388
H 0.6048 -1.5331 0.7980
C -0.0870 -1.8379 -1.2294
C -0.4554 -0.3781 -1.5086
H -2.3950 -1.8097 0.4359
H -1.6847 -1.3780 2.7451
C -0.2482 -1.9849 0.2896
H -2.5331 0.0060 2.0648
H 1.9121 3.6410 -0.6129
O -2.3531 0.7960 -0.5209
C -1.6159 -0.5805 2.0044
C 0.5443 1.9489 -1.0213
C -1.5605 -0.1109 -0.4828
H -0.8451 -0.2197 -2.5141
H -0.7990 -2.4865 -1.7431
C 0.4904 0.9786 2.4942
H 0.9087 -2.1047 -1.5796
C -1.5112 -1.1851 0.6028
H -0.4102 2.4528 -1.0023
C -0.4731 0.2780 2.3119
C 2.8420 1.7096 -0.8517
S 2.3107 0.1150 -1.1691
C 1.7952 2.5851 -0.8019
H 1.3321 1.6066 2.6514
H -0.3202 -3.0244 0.6036
H 3.8915 1.9132 -0.7251

Structure: C#CC[C@@H]1CC[C@H](c2cccs2)C1=O

21
C8H11BrO
C -0.6603 -0.5624 -1.0860
H 0.3876 2.3951 0.3657
C 0.9527 0.1779 1.9386
H 0.2271 -1.6166 -2.6689
C 0.3425 -0.8457 -1.9199
C 1.7262 0.7584 0.7729
C -0.5652 0.5002 -0.0074
C 0.6449 1.4356 -0.0813
H -1.9464 -2.0705 -1.9039
H 2.5187 1.4334 1.0846
C -1.9690 -1.2917 -1.1453
C -0.4040 -0.2053 1.3504
H -1.5108 1.0452 0.0137
H -2.7770 -0.5969 -1.3826
H 2.1764 -0.0728 0.2255
H 1.4159 -0.6375 2.4818
Br 0.5739 1.5568 3.2738
H 1.2888 -0.3257 -1.8945
H -2.2049 -1.7376 -0.1797
O -1.1864 -0.9604 1.8645
H 0.9693 1.6206 -1.1020

Structure: C=C(C)[C@@H]1CC[C@@H](Br)C1=O

21
C8H11BrO
H 2.6513 1.0348 -1.4095
H -2.2108 -0.5821 2.8412
C 1.2635 0.5906 0.2495
C -1.0378 -0.1922 1.1349
H -2.2903 0.5472 -0.4387
Br 0.0891 1.2387 -2.8261
H 0.7783 1.5556 0.1040
H 2.7256 -0.6187 -0.7924
H 1.3241 -0.9094 -2.7874
C -0.0532 -0.9363 -1.0837
H -1.4288 1.8051 0.4300
H 0.6828 -1.3980 0.8249
H -0.6612 -1.5779 2.6808
O -0.9148 -1.6835 -1.4639
H 1.8893 0.6573 1.1359
C -1.3162 -0.8159 2.2810
C -1.9434 0.8508 0.5500
C 0.2115 -0.5211 0.3673
H -2.8104 1.0079 1.1872
C 2.0562 0.2185 -1.0093
C 0.9950 -0.2713 -1.9756

Structure: C=C(C)[C@@H]1CC[C@H](Br)C1=O